Computed geometry (gas phase, Å, at the energy minimum)

**CN(C)[C@H]1CCC[C@@H]([N+](=O)[O-])O1, C7H14N2O3**

Rotational constants (GHz): 1.438, 0.664, 0.528

26
C7H14N2O3
C -0.0334 -0.5517 0.5652
C 1.4773 -0.4282 0.4955
H -2.2651 -2.9936 0.5202
H -0.6211 -3.3847 -1.0941
C 1.1755 1.9799 -0.1212
H -0.7169 1.9912 0.9395
H 1.4882 1.8203 -1.1548
H 2.9725 1.1211 0.7047
H -0.6429 -1.7704 -1.8275
C -0.2162 -2.3773 -1.0219
H 1.3710 3.0160 0.1498
O -0.6302 0.3967 -0.3625
N -0.5360 -1.8544 0.3006
H 1.6457 1.2436 1.8448
C -1.9675 -1.9473 0.5540
N -1.0274 2.6030 -1.0141
H 1.9184 -1.1298 1.2026
C -0.3138 1.7021 -0.0359
H -2.5610 -1.3887 -0.1771
H 0.8596 -2.4432 -1.1585
H -0.3703 -0.2709 1.5717
O -1.1808 3.7563 -0.6343
H 1.8162 -0.6932 -0.5059
O -1.3499 2.1581 -2.0959
H -2.1863 -1.5611 1.5484
C 1.8945 1.0061 0.8068

**CC[C@H](C)c1ccc([N+](=O)[O-])cc1, C10H13NO2**

Rotational constants (GHz): 1.848, 0.387, 0.381

26
C10H13NO2
C -2.1635 0.9713 -0.6645
H 0.4694 0.4418 2.2209
O -3.8698 1.1379 -2.7619
H 1.7671 1.6502 -0.3626
H -2.9716 1.6835 -0.6155
C 0.7521 -0.2783 1.4476
H 2.4962 -0.6696 0.2484
H 2.8428 -0.1425 1.8796
H -0.9081 -1.3435 -2.8019
H -1.3595 1.4299 1.2628
H 0.7000 -1.6116 -0.9346
C -0.0988 -0.8871 -0.8529
C -2.0137 0.1789 -1.7896
H 0.9552 -2.4325 1.3080
H 2.0680 2.1816 1.2893
C -0.9901 -0.7499 -1.9054
H 3.4101 1.6619 0.2728
H -0.3624 -1.9091 2.3555
O -2.8076 -0.3840 -3.8777
C -0.2187 -0.1103 0.3034
C 2.3699 1.4637 0.5258
C 0.6555 -1.6828 2.0409
H 1.3137 -1.7772 2.9043
C 2.1891 0.0374 1.0234
N -2.9687 0.3225 -2.8931
C -1.2567 0.8178 0.3768

**Cc1cccc(-c2ccc(C#N)cc2)c1, C14H11N**

Rotational constants (GHz): 1.987, 0.269, 0.243

26
C14H11N
H -0.7337 2.4934 -0.1052
C 4.6800 0.3001 2.1858
H -2.9821 2.4850 -1.1208
H 2.6246 1.8465 2.8864
C -3.0207 -2.1539 -1.5740
H -3.6549 -2.5219 -0.7666
C 3.0937 -0.5375 0.5172
C -3.0423 0.3562 -1.3647
N 5.7303 0.2821 2.6742
C -2.3726 -0.8544 -1.1888
C -1.1943 1.5576 -0.3905
H -0.5824 -1.7712 -0.4592
H 3.8589 -1.2035 0.1460
H -2.2745 -2.9173 -1.7852
C 1.8345 -0.5185 -0.0612
C 0.8412 0.3478 0.4056
C 3.3802 0.3190 1.5813
C 1.1448 1.2017 1.4703
C 2.4001 1.1914 2.0574
H 1.6237 -1.1682 -0.8991
H -4.0257 0.3600 -1.8165
C -0.5027 0.3585 -0.2087
C -2.4569 1.5525 -0.9691
H 0.3818 1.8626 1.8568
C -1.1041 -0.8350 -0.6154
H -3.6470 -2.0328 -2.4558

**O=C(O)/C(=C/c1nc(NC(=O)c2ncc[nH]2)cs1)c1ccccn1, C15H11N5O3S**

Rotational constants (GHz): 0.367, 0.118, 0.093

35
C15H11N5O3S
H 0.1852 -1.2091 4.3969
O -1.5933 -1.0536 -3.8862
C 0.0251 0.2844 -1.9237
C 1.8941 -0.1695 1.6694
C 3.4981 3.2353 1.7519
H 1.2276 -2.1045 2.3024
O 4.3905 3.7580 1.1367
H 2.4305 3.0533 3.3019
H -5.5052 -3.7891 -2.6233
H 3.1703 2.9788 -0.6826
C 2.5265 2.2422 -0.2158
H 2.3543 -0.5149 0.7573
C 1.9265 1.1875 1.9932
O 3.2148 3.5727 3.0064
C -4.7163 -3.1890 -2.2101
C -4.3888 -2.8642 -0.9170
N -3.2808 -2.0583 -0.8938
H 0.2897 0.3310 -4.1083
N -3.7842 -2.5639 -2.9900
C 1.2657 -1.0495 2.5328
H -3.6942 -2.5693 -3.9913
H -1.3980 -0.6453 -0.7630
C 2.6092 2.1754 1.1278
C 0.7969 0.7977 3.9634
N 1.4077 1.6524 3.1388
N -1.0965 -0.5080 -1.7171
H -4.8877 -3.1648 -0.0136
C 1.6588 1.5114 -1.1212
C 0.6887 -0.5577 3.6987
C 0.6003 0.6222 -3.1228
N 0.6161 0.7813 -0.8041
C -2.9491 -1.9016 -2.1585
H 0.3913 1.2232 4.8710
S 1.9455 1.6236 -2.8189
C -1.8195 -1.1180 -2.6874

**C[Si](C)(C)c1cn(/C=N/c2cnsn2)nn1, C8H12N6SSi**

Rotational constants (GHz): 1.418, 0.140, 0.133

28
C8H12N6SSi
C 0.0762 -0.1845 -0.1230
S 3.0848 -5.1780 -3.2142
C -1.3695 2.0149 3.1064
C 1.6116 -3.5772 -2.2672
N 1.3039 -0.7688 -0.0903
N 2.9072 -3.8539 -2.2961
H 2.8373 -2.0858 -0.5578
N 1.4387 0.8531 1.2856
N 2.1196 -0.1140 0.7805
H -3.0578 0.7783 0.5701
H -1.0970 4.6158 1.1756
N 1.5256 -5.4410 -3.6040
H -3.4593 2.4918 0.5874
C 1.7983 -1.8638 -0.7814
H -0.2474 -4.4379 -3.1337
H -0.4229 2.1427 3.6322
H -2.0587 2.7847 3.4568
N 1.0446 -2.4983 -1.5837
C 0.8242 -4.4867 -3.0230
H -1.7786 1.0427 3.3823
H -0.7047 -0.5637 -0.7556
Si -1.1088 2.1448 1.2677
H 0.5436 3.9693 1.2765
C -2.6793 1.7733 0.3319
H -0.3257 3.9315 -0.2574
C 0.1519 0.8602 0.7588
H -2.5208 1.8278 -0.7461
C -0.4367 3.8228 0.8219